Distorted molecules: calculated positions (Å) and forces (eV/Å, ±0.009); atoms in the order of the SMILES, hydrogens last

O=C/C=C\[C@@H](C=O)CCl:

Energy above the relaxed shape: 0.780 eV

16
positions, forces
O 0.865 -1.573 1.735 -1.741 1.383 -0.159
C -0.228 -1.119 2.142 2.176 -2.681 1.031
C -1.114 -0.170 1.525 -0.547 0.619 -0.181
C -0.983 0.237 0.242 -1.240 0.962 1.112
C 0.043 -0.168 -0.728 1.818 2.150 1.410
C -0.412 0.060 -2.119 7.970 -1.538 -0.038
O -1.478 0.213 -2.453 -7.362 1.201 -2.063
C 1.419 0.650 -0.497 -3.173 0.720 0.784
Cl 1.064 2.407 -0.807 0.211 -0.388 0.033
H -0.536 -1.602 3.102 -0.375 0.710 -0.346
H -1.954 0.199 2.164 0.890 -0.307 -0.760
H -1.716 0.996 -0.061 0.352 -0.452 -0.236
H 0.335 -1.159 -0.533 0.329 -1.558 -0.119
H 0.449 0.006 -2.908 -0.754 0.123 0.941
H 1.800 0.606 0.515 -0.119 -0.361 -0.069
H 2.094 0.352 -1.218 1.567 -0.586 -1.334

Clc1ccc(/C=C/[C@@H]2C[C@H]2c2cccs2)cc1:

Energy above the relaxed shape: 0.511 eV

30
positions, forces
Cl -3.750 -1.804 5.845 -0.012 -0.035 -0.639
C -2.930 -1.547 4.301 1.430 1.265 3.643
C -1.735 -0.816 4.377 -0.036 -0.088 -2.526
C -1.072 -0.619 3.138 0.784 0.399 2.127
C -1.507 -1.175 1.944 0.833 0.866 0.522
C -0.790 -0.987 0.692 -0.169 -0.130 -0.111
C 0.365 -0.341 0.503 -1.185 -1.212 -2.205
C 1.003 -0.225 -0.819 -0.247 0.119 -0.236
C 2.508 -0.184 -0.915 -1.240 0.918 -0.595
C 1.724 1.088 -1.158 -0.265 -0.250 0.278
C 1.585 1.607 -2.539 1.463 -0.485 -0.053
C 2.472 1.433 -3.596 -1.726 0.743 0.076
C 1.989 2.087 -4.769 0.622 0.059 0.621
C 0.847 2.796 -4.556 0.130 -0.138 -1.190
S 0.281 2.582 -3.000 -1.002 0.320 0.976
C -2.672 -1.880 2.007 -0.561 -0.625 -1.929
C -3.375 -2.067 3.163 -2.596 -1.732 -0.904
H -1.348 -0.375 5.269 -0.033 0.006 0.398
H -0.134 -0.055 3.192 -0.378 -0.152 -0.195
H -1.275 -1.437 -0.156 -0.061 -0.125 -0.362
H 0.851 0.091 1.287 1.326 1.174 2.080
H 0.457 -0.684 -1.665 0.454 0.284 0.618
H 2.916 -0.622 -1.785 0.510 -0.482 -0.570
H 3.072 -0.232 -0.029 0.557 -0.176 0.870
H 1.730 1.828 -0.349 -0.003 -0.322 -0.392
H 3.388 0.907 -3.541 0.620 -0.468 0.127
H 2.528 2.121 -5.684 0.250 -0.080 -0.605
H 0.316 3.357 -5.308 -0.104 0.070 0.207
H -3.044 -2.274 1.067 -0.171 -0.178 0.171
H -4.322 -2.644 3.185 0.808 0.453 -0.200